## Calculated deprotonation enthalpy by substituent (gas phase, 298.15 K, machine-learned potential, ±0.5 kcal/mol)

| substituent | molecule | product | deprotonation enthalpy (kcal/mol) |
| --- | --- | --- | --- |
| carboxy | O=C(O)C1CCCCC1=O | O=C(O)[C-]1CCCCC1=O | 330.5 |
| formyl | O=CC1CCCCC1=O | O=C[C-]1CCCCC1=O | 337.8 |
| nitro | O=C1CCCCC1[N+](=O)[O-] | O=C1CCCC[C-]1[N+](=O)[O-] | 339.1 |
| carbamoyl | NC(=O)C1CCCCC1=O | NC(=O)[C-]1CCCCC1=O | 341.0 |
| cyano | N#CC1CCCCC1=O | N#C[C-]1CCCCC1=O | 341.2 |
| acetyl | CC(=O)C1CCCCC1=O | CC(=O)[C-]1CCCCC1=O | 341.6 |
| methylsulfonyl | CS(=O)(=O)C1CCCCC1=O | CS(=O)(=O)[C-]1CCCCC1=O | 342.2 |
| methoxycarbonyl | COC(=O)C1CCCCC1=O | COC(=O)[C-]1CCCCC1=O | 348.9 |
| phenyl | O=C1CCCCC1c1ccccc1 | O=C1CCCC[C-]1c1ccccc1 | 351.3 |
| vinyl | C=CC1CCCCC1=O | C=C[C-]1CCCCC1=O | 351.7 |
| trifluoromethyl | O=C1CCCCC1C(F)(F)F | O=C1CCCC[C-]1C(F)(F)F | 351.8 |
| ethynyl | C#CC1CCCCC1=O | C#C[C-]1CCCCC1=O | 352.4 |
| mercapto | O=C1CCCCC1S | O=C1CCCC[C-]1S | 356.0 |
| acetamido | CC(=O)NC1CCCCC1=O | CC(=O)N[C-]1CCCCC1=O | 356.8 |
| bromo | O=C1CCCCC1Br | O=C1CCCC[C-]1Br | 357.8 |
| hydroxymethyl | O=C1CCCCC1CO | O=C1CCCC[C-]1CO | 358.1 |
| methylthio | CSC1CCCCC1=O | CS[C-]1CCCCC1=O | 358.3 |
| chloro | O=C1CCCCC1Cl | O=C1CCCC[C-]1Cl | 358.6 |
| acetoxy | CC(=O)OC1CCCCC1=O | CC(=O)O[C-]1CCCCC1=O | 358.6 |
| benzyl | O=C1CCCCC1Cc1ccccc1 | O=C1CCCC[C-]1Cc1ccccc1 | 360.8 |
| hydroxy | O=C1CCCCC1O | O=C1CCCC[C-]1O | 363.0 |
| aminomethyl | NCC1CCCCC1=O | NC[C-]1CCCCC1=O | 363.7 |
| dimethylamino | CN(C)C1CCCCC1=O | CN(C)[C-]1CCCCC1=O | 364.3 |
| tert-butyl | CC(C)(C)C1CCCCC1=O | CC(C)(C)[C-]1CCCCC1=O | 365.0 |
| amino | NC1CCCCC1=O | N[C-]1CCCCC1=O | 365.2 |
| fluoro | O=C1CCCCC1F | O=C1CCCC[C-]1F | 365.5 |
| isopropyl | CC(C)C1CCCCC1=O | CC(C)[C-]1CCCCC1=O | 365.5 |
| cyclopropyl | O=C1CCCCC1C1CC1 | O=C1CCCC[C-]1C1CC1 | 365.9 |
| methoxy | COC1CCCCC1=O | CO[C-]1CCCCC1=O | 366.0 |
| ethyl | CCC1CCCCC1=O | CC[C-]1CCCCC1=O | 366.7 |
| methyl | CC1CCCCC1=O | C[C-]1CCCCC1=O | 367.9 |
| H | O=C1CCCCC1 | O=C1[CH-]CCCC1 | 369.3 |